Distorted molecules, computed positions (Å) and forces (kJ/mol/Å, ±0.9). Atoms in the order of the SMILES, hydrogens last

C=C[C@@H](C[C@@H](C=C)C(=C)C)[S@@](C)=O

Energy above the relaxed shape: 15.3 kJ/mol

Positions:
C1 1.626 2.432 0.352
C2 0.449 2.126 -0.196
C3 -0.534 1.143 0.364
C4 0.071 -0.104 1.001
C5 0.681 -1.056 -0.030
C6 1.434 -2.150 0.678
C7 2.737 -2.384 0.536
C8 -0.324 -1.683 -0.980
C9 -1.630 -1.785 -0.714
C10 0.269 -2.233 -2.243
S11 -1.546 1.951 1.663
C12 -2.290 3.208 0.615
O13 -2.635 0.998 1.992
H14 2.267 3.176 -0.096
H15 1.984 1.951 1.252
H16 0.145 2.647 -1.098
H17 -1.261 0.852 -0.395
H18 -0.701 -0.618 1.574
H19 0.847 0.185 1.712
H20 1.404 -0.497 -0.633
H21 0.842 -2.773 1.342
H22 3.229 -3.183 1.072
H23 3.344 -1.778 -0.124
H24 -2.077 -1.384 0.185
H25 -2.291 -2.279 -1.413
H26 -0.559 -2.775 -2.914
H27 0.722 -1.432 -2.831
H28 1.060 -2.950 -2.017
H29 -1.531 3.906 0.272
H30 -2.790 2.715 -0.217
H31 -3.019 3.724 1.235

Forces:
C1 3.6 1.3 1.3
C2 -4.5 0.1 -3.1
C3 1.7 1.1 1.5
C4 1.7 0.8 -3.0
C5 1.9 -2.6 -2.4
C6 -2.7 0.0 2.1
C7 0.8 -0.2 -1.3
C8 -13.2 -5.0 -4.0
C9 3.8 0.2 0.3
C10 -159.7 -104.9 -125.3
S11 -0.6 0.2 -0.9
C12 0.9 -2.2 1.3
O13 0.1 0.3 0.1
H14 -0.7 -0.2 0.0
H15 -0.2 -0.4 -0.2
H16 0.9 -0.8 2.1
H17 -0.7 -0.3 -1.1
H18 -1.5 -0.7 1.4
H19 -0.5 -0.2 -0.1
H20 0.7 0.7 0.0
H21 0.0 0.7 -0.6
H22 0.3 -0.4 0.8
H23 1.1 0.3 -0.4
H24 -0.6 0.9 1.6
H25 0.3 0.0 -0.2
H26 178.8 116.0 142.5
H27 -5.3 -2.1 -6.8
H28 -5.8 -4.3 -4.9
H29 1.0 1.2 -0.4
H30 -0.5 -0.2 -0.9
H31 -1.2 0.6 0.8

ClCC(c1ccccc1)c1ccccc1

Energy above the relaxed shape: 34.5 kJ/mol

Positions:
Cl1 0.191 -1.301 -3.469
C2 -0.349 -0.056 -2.353
C3 -0.495 -0.538 -0.926
C4 0.828 -1.053 -0.284
C5 2.063 -0.648 -0.728
C6 3.217 -1.021 -0.092
C7 3.097 -1.905 1.004
C8 1.884 -2.354 1.434
C9 0.729 -1.898 0.795
C10 -1.167 0.554 -0.135
C11 -0.390 1.559 0.475
C12 -1.065 2.623 1.127
C13 -2.432 2.578 1.296
C14 -3.184 1.603 0.745
C15 -2.560 0.514 0.044
H16 -1.302 0.291 -2.732
H17 0.349 0.768 -2.438
H18 -1.178 -1.414 -0.975
H19 2.161 0.023 -1.570
H20 4.159 -0.685 -0.407
H21 4.024 -2.239 1.530
H22 1.800 -3.006 2.291
H23 -0.225 -2.218 1.154
H24 0.696 1.574 0.371
H25 -0.470 3.431 1.533
H26 -2.917 3.413 1.810
H27 -4.269 1.565 0.853
H28 -3.142 -0.285 -0.412

Forces:
Cl1 22.0 -52.5 -31.1
C2 -4.3 52.4 -1.0
C3 42.1 -120.1 5.8
C4 -185.9 55.2 -63.4
C5 51.1 95.0 -76.2
C6 -92.0 -142.8 145.1
C7 231.6 22.1 -1.9
C8 -91.9 9.5 14.8
C9 50.1 -44.4 41.2
C10 4.6 -36.7 76.3
C11 -110.8 98.5 -12.0
C12 157.6 -117.3 -29.5
C13 -1.3 205.5 60.9
C14 -75.1 -296.8 -122.5
C15 20.0 163.0 33.3
H16 -18.4 4.9 6.5
H17 11.1 12.9 7.9
H18 28.8 43.7 13.7
H19 -17.1 -1.1 -10.1
H20 101.3 36.4 -37.6
H21 -85.4 31.2 -50.0
H22 5.2 -7.9 -2.2
H23 -48.7 -8.7 8.5
H24 -33.3 -7.3 3.8
H25 -13.4 1.1 7.7
H26 13.0 -35.4 -11.3
H27 32.1 18.5 6.0
H28 7.1 21.1 17.6

CS[C@H]1C(=O)OC[C@H]1c1ccc(F)cc1

Energy above the relaxed shape: 35.6 kJ/mol

Positions:
C1 1.127 3.108 1.430
S2 0.537 1.418 1.222
C3 0.933 1.169 -0.534
C4 2.435 1.268 -0.722
O5 3.093 2.259 -0.863
O6 2.976 0.028 -0.704
C7 1.953 -0.953 -0.485
C8 0.660 -0.282 -0.944
C9 -0.623 -0.895 -0.444
C10 -1.833 -0.244 -0.697
C11 -3.039 -0.774 -0.268
C12 -3.022 -1.976 0.421
F13 -4.185 -2.495 0.843
C14 -1.850 -2.654 0.685
C15 -0.649 -2.103 0.247
H16 0.588 3.782 0.768
H17 0.914 3.372 2.463
H18 2.195 3.182 1.243
H19 0.484 1.826 -1.066
H20 1.927 -1.191 0.577
H21 2.214 -1.837 -1.060
H22 0.653 -0.297 -2.038
H23 -1.832 0.698 -1.229
H24 -3.978 -0.275 -0.451
H25 -1.881 -3.589 1.223
H26 0.268 -2.637 0.454

Forces:
C1 3.1 4.2 -1.5
S2 -0.6 -4.4 5.6
C3 289.3 -410.7 328.8
C4 0.6 -7.0 4.4
O5 -1.9 -0.9 -0.6
O6 3.3 -2.8 0.4
C7 0.2 1.2 -3.2
C8 3.0 -4.3 3.8
C9 2.8 -1.5 0.9
C10 2.9 2.2 -1.4
C11 -3.4 -3.1 3.0
C12 2.4 2.2 -2.9
F13 -1.4 -1.0 0.9
C14 -2.8 -0.1 0.9
C15 0.6 0.4 -1.6
H16 0.8 0.4 1.4
H17 -0.3 -0.3 -0.8
H18 -2.7 -0.5 0.8
H19 -295.9 425.7 -340.5
H20 0.1 -0.4 2.2
H21 0.4 -0.3 0.1
H22 -0.6 0.1 -0.5
H23 -0.3 0.3 -0.1
H24 -0.2 0.3 -0.5
H25 0.6 -0.5 0.2
H26 -0.3 0.7 0.0

Nc1ccc(C/C(F)=N\O)cc1

Energy above the relaxed shape: 42.1 kJ/mol

Positions:
N1 -1.514 -0.207 3.459
C2 -1.080 -0.245 2.085
C3 -1.939 0.160 1.060
C4 -1.518 0.187 -0.252
C5 -0.246 -0.256 -0.579
C6 0.228 -0.236 -2.047
C7 1.099 0.950 -2.307
F8 0.474 2.082 -2.452
N9 2.328 0.999 -2.407
O10 2.953 -0.218 -2.244
C11 0.647 -0.616 0.442
C12 0.253 -0.623 1.779
H13 -0.804 -0.144 4.077
H14 -2.268 0.355 3.628
H15 -2.956 0.473 1.289
H16 -2.233 0.463 -1.049
H17 0.777 -1.145 -2.280
H18 -0.585 -0.158 -2.690
H19 3.901 -0.045 -2.363
H20 1.658 -0.901 0.176
H21 0.937 -0.910 2.560

Forces:
N1 -7.8 -210.7 -423.6
C2 32.3 37.4 134.2
C3 -34.2 7.6 61.8
C4 -38.9 -43.5 -72.7
C5 62.4 29.1 -74.7
C6 109.2 0.6 174.5
C7 -117.5 -178.5 32.6
F8 -80.0 119.5 -10.1
N9 244.4 104.7 -34.6
O10 46.0 -87.5 13.5
C11 -16.9 -12.9 2.6
C12 -111.9 30.3 -52.6
H13 237.7 32.3 225.8
H14 -186.7 151.8 49.3
H15 20.2 -6.4 10.1
H16 53.9 -6.0 53.1
H17 7.7 6.5 0.2
H18 -152.1 3.8 -103.0
H19 -69.9 24.4 1.3
H20 -5.1 0.1 1.9
H21 7.2 -2.5 10.2